**Interaction energies (computed, gas phase, molecules kept rigid in the shapes that they have in contact, zero with the same shapes far apart, ±0.1 kcal/mol)**

**pyridine, c1ccncc1 and hydrogen, [H][H], N···H**

distance (Å)  energy (kcal/mol)
2.24          -0.4
2.44          -0.9
2.64          -1.1
2.84          -1.0
3.04          -0.9
3.34          -0.6
3.64          -0.5
4.14          -0.3
4.64          -0.2
5.64          -0.1
6.64          0.0
8.64          0.0

**CC1=NNCC1 and hydrogen cyanide, C#N, N···H**

distance (Å)  energy (kcal/mol)
1.72          -3.7
1.92          -6.6
2.12          -7.3
2.32          -6.9
2.52          -6.1
2.82          -4.9
3.12          -3.8
3.62          -2.5
4.12          -1.7
5.12          -0.8
6.12          -0.5
8.12          -0.2

**NCC(=O)F and ethylene oxide, C1CO1, N···O**

distance (Å)  energy (kcal/mol)
2.60          -1.8
2.80          -4.4
3.00          -4.9
3.20          -4.6
3.40          -4.0
3.70          -3.0
4.00          -2.2
4.50          -1.3
5.00          -0.8
6.00          -0.3
7.00          -0.1
9.00          0.0

**acetone, CC(C)=O and sulfur dioxide, O=S=O, O···S**

distance (Å)  energy (kcal/mol)
2.33          -3.6
2.53          -5.7
2.73          -6.2
2.93          -5.8
3.13          -5.2
3.43          -4.0
3.73          -3.1
4.23          -1.9
4.73          -1.3
5.73          -0.6
6.73          -0.3
8.73          -0.1

**[C-]#[N+]CN(C)C and methanethiol, CS, C···S**

distance (Å)  energy (kcal/mol)
3.44          -2.0
3.64          -3.4
3.84          -3.7
4.04          -3.5
4.24          -3.1
4.54          -2.5
4.84          -1.9
5.34          -1.2
5.84          -0.8
6.84          -0.4
7.84          -0.2
9.84          -0.1

**fluoride, [F-] and bromomethane, CBr, F···H**

distance (Å)  energy (kcal/mol)
1.21          -9.3
1.41          -17.6
1.61          -19.4
1.81          -18.5
2.01          -16.6
2.31          -13.5
2.61          -10.8
3.11          -7.6
3.61          -5.5
4.61          -3.2
5.61          -2.0
7.61          -1.0